Geometry and vibrations (calculated, gas phase, Å, at the energy minimum):

**O=C(O)[C@@H]1N[C@]2(F)C[C@@H](Br)O[C@@H](F)[C@@H]2CC[C@H]1F, C10H13BrF3NO3**

Vibrational wavenumbers, cm⁻¹: 36, 41, 56, 86, 101, 140, 149, 174, 196, 219, 238, 272, 282, 305, 338, 365, 391, 402, 419, 465, 473, 510, 534, 557, 594, 612, 625, 668, 711, 722, 756, 777, 838, 862, 882, 889, 958, 979, 999, 1010, 1035, 1052, 1084, 1087, 1111, 1125, 1151, 1158, 1181, 1194, 1206, 1209, 1241, 1260, 1276, 1296, 1315, 1321, 1332, 1343, 1354, 1377, 1396, 1396, 1400, 1409, 1413, 1421, 1436, 1481, 1484, 1499, 1526, 1809, 3037, 3045, 3056, 3070, 3072, 3087, 3094, 3101, 3103, 3116, 3156, 3540, 3764
Zero-point energy: 629.5 kJ/mol
Entropy at 298.15 K (vibrations below 60 cm^-1 counted as 60): 542.4 J/(mol K)
Rotational constants (GHz): 0.604, 0.174, 0.159

31
C10H13BrF3NO3
C -0.151 -1.407 -1.039
H -1.791 -2.108 0.176
O -2.091 2.964 0.824
H 1.868 0.838 -1.991
N -0.275 1.057 0.225
H 0.114 -2.378 -1.461
H -1.463 -0.035 1.608
O -3.334 1.536 2.024
F -3.599 -0.377 -0.018
C 2.131 1.005 0.160
C -2.344 1.842 1.182
C 0.786 -1.156 0.148
O 2.718 -0.877 -1.283
H -3.790 2.363 2.231
H 2.177 -2.651 -0.595
C -2.283 -0.126 -0.383
F 3.013 -1.577 0.856
C 0.854 0.311 0.627
H -2.303 0.521 -1.262
C 2.551 0.518 -1.208
H -0.160 2.051 0.372
H -2.185 -1.900 -1.521
C 2.179 -1.622 -0.244
H 2.919 0.789 0.875
H 1.982 2.083 0.123
C -1.636 -1.458 -0.690
F 0.932 0.262 2.039
H 0.469 -1.763 0.998
C -1.564 0.621 0.740
Br 4.247 1.345 -1.692
H 0.029 -0.671 -1.822

**O=C(O)[C@@H]1N[C@]2(F)C[C@@H](Br)O[C@@H](F)[C@H]2CC[C@@H]1F, C10H13BrF3NO3**

Vibrational wavenumbers, cm⁻¹: 35, 43, 61, 81, 98, 117, 131, 158, 192, 217, 227, 239, 279, 300, 341, 363, 373, 416, 458, 471, 494, 510, 535, 552, 603, 628, 650, 678, 709, 729, 767, 793, 827, 856, 872, 898, 929, 932, 968, 998, 1017, 1040, 1075, 1091, 1115, 1137, 1153, 1160, 1166, 1189, 1219, 1231, 1244, 1260, 1283, 1295, 1310, 1332, 1346, 1356, 1372, 1382, 1396, 1400, 1402, 1408, 1419, 1424, 1431, 1475, 1480, 1510, 1535, 1821, 2980, 3046, 3060, 3066, 3082, 3090, 3092, 3106, 3107, 3123, 3147, 3544, 3772
Zero-point energy: 629.3 kJ/mol
Entropy at 298.15 K (vibrations below 60 cm^-1 counted as 60): 546.9 J/(mol K)
Rotational constants (GHz): 0.556, 0.189, 0.163

31
C10H13BrF3NO3
C 1.857 2.181 1.000
H -0.040 2.962 0.404
O -2.149 1.279 -2.833
O 2.436 1.226 1.861
H -0.736 -1.580 1.598
C 0.826 -0.298 0.899
F 0.773 -1.091 -2.116
F -1.337 0.583 1.437
C -0.201 0.814 0.624
H -0.893 -2.177 -2.242
C -0.398 -1.538 -1.512
H 1.506 -0.298 0.044
Br 2.526 3.916 1.554
H -1.077 1.671 -0.991
H 0.830 -2.958 -0.588
N -0.577 0.829 -0.737
C 0.348 2.175 1.048
H 0.029 2.367 2.070
C -2.028 0.133 -2.494
C -0.053 -2.388 -0.297
H -2.085 -0.662 -0.560
F 0.890 0.256 3.204
H 0.845 -2.310 1.643
H -3.067 -0.508 -3.902
C 0.192 -1.679 1.039
O -2.590 -0.892 -3.155
H 2.239 2.049 -0.010
H -0.858 -3.114 -0.167
C -1.295 -0.324 -1.245
H 2.402 -0.702 2.338
C 1.686 0.079 2.087

**O=C(O)[C@@H]1NC[C@H](C[C@@H]2CCCC[C@H]([N+](=O)[O-])C2)CS1, C13H22N2O4S**

Vibrational wavenumbers, cm⁻¹: 22, 34, 48, 54, 68, 82, 106, 116, 161, 180, 198, 213, 243, 248, 283, 292, 308, 326, 339, 355, 369, 397, 418, 447, 478, 495, 539, 566, 586, 597, 657, 676, 718, 738, 761, 768, 788, 805, 822, 831, 850, 864, 882, 883, 898, 931, 940, 962, 994, 1001, 1037, 1057, 1069, 1074, 1104, 1110, 1134, 1148, 1160, 1168, 1178, 1196, 1211, 1244, 1245, 1259, 1262, 1281, 1289, 1300, 1307, 1318, 1346, 1349, 1358, 1369, 1371, 1384, 1392, 1396, 1404, 1407, 1409, 1414, 1419, 1426, 1428, 1467, 1475, 1481, 1487, 1495, 1498, 1504, 1508, 1516, 1604, 1810, 3010, 3016, 3018, 3025, 3026, 3031, 3043, 3044, 3046, 3062, 3068, 3073, 3075, 3077, 3086, 3092, 3103, 3103, 3118, 3119, 3534, 3769
Zero-point energy: 943.5 kJ/mol
Entropy at 298.15 K (vibrations below 60 cm^-1 counted as 60): 597.7 J/(mol K)
Rotational constants (GHz): 0.706, 0.141, 0.130

42
C13H22N2O4S
H -0.613 -1.880 0.762
C -4.091 -0.192 -1.104
H 0.965 -0.503 2.198
O -1.986 -0.158 -2.904
H -3.164 -1.331 1.282
H 1.937 0.951 1.941
C -2.731 -1.805 0.395
O -1.653 1.966 -2.649
H -4.803 0.108 -0.330
H 6.092 1.765 2.600
C -1.309 -1.302 0.151
H -3.132 -2.025 -1.691
H 0.391 1.717 0.027
C 2.656 0.456 -0.679
H -4.547 -2.212 -0.678
O 5.931 0.896 2.209
H 5.276 -0.972 0.905
H -4.640 -0.177 -2.047
H -2.966 1.064 0.957
H 0.107 0.634 -1.319
H -2.688 -2.873 0.616
S 3.223 -1.078 2.060
H -3.622 1.871 -1.280
H 3.928 -1.124 -0.880
C 1.487 -0.123 0.119
H -1.045 -1.512 -0.889
C -2.241 1.126 0.143
C -3.639 -1.621 -0.817
C -3.075 0.942 -1.127
C 0.226 0.667 -0.233
N -2.171 0.905 -2.332
H 2.769 1.511 -0.434
C 1.781 -0.079 1.614
O 4.220 2.057 1.345
C 4.410 -0.315 0.879
H -0.919 0.280 1.524
C 4.814 1.017 1.469
C -1.063 0.182 0.443
H -1.860 2.148 0.148
N 3.952 -0.197 -0.477
H 2.434 0.389 -1.745
H 1.358 -1.171 -0.171

**O=C(O)[C@@H]1NC[C@H]2OC[C@@H](F)[C@@H]2N1, C7H11FN2O3**

Vibrational wavenumbers, cm⁻¹: 60, 79, 117, 143, 168, 242, 274, 308, 350, 428, 456, 480, 498, 519, 538, 611, 646, 684, 746, 757, 831, 871, 883, 925, 985, 996, 1018, 1049, 1084, 1095, 1119, 1137, 1142, 1171, 1187, 1213, 1220, 1226, 1252, 1284, 1300, 1331, 1340, 1354, 1358, 1379, 1396, 1417, 1437, 1455, 1461, 1498, 1512, 1514, 1853, 2938, 2946, 2962, 3049, 3065, 3097, 3127, 3134, 3471, 3526, 3634
Zero-point energy: 516.4 kJ/mol
Entropy at 298.15 K (vibrations below 60 cm^-1 counted as 60): 431.8 J/(mol K)
Rotational constants (GHz): 1.585, 0.502, 0.396

24
C7H11FN2O3
H 1.441 -3.317 0.347
C 1.279 -2.474 1.021
O -1.671 3.187 -1.649
H 0.090 0.998 -2.013
H -0.817 -2.640 0.352
H -0.588 1.903 0.647
N -1.252 0.005 -0.029
O 2.018 -1.338 0.552
C -0.151 -0.605 0.683
H 0.111 -0.061 1.605
H 0.842 -1.125 -1.136
H 1.758 1.362 0.366
C 1.479 0.822 -0.540
H 2.313 0.867 -1.237
N 0.308 1.482 -1.146
H -0.702 3.149 -1.721
C -2.034 2.163 -0.869
C 1.082 -0.597 -0.201
F -0.755 -2.260 2.312
C -0.211 -2.068 1.052
H -2.128 -0.015 0.480
C -0.863 1.382 -0.285
O -3.175 1.911 -0.610
H 1.625 -2.732 2.018

**O=C(O)[C@@H]1O[C@@H](/C=N/O)C[C@H]1OC(F)(F)F, C7H8F3NO5**

Vibrational wavenumbers, cm⁻¹: 32, 35, 49, 64, 72, 88, 148, 184, 200, 217, 261, 308, 336, 366, 423, 436, 458, 475, 537, 556, 586, 608, 632, 677, 714, 740, 762, 809, 878, 904, 928, 940, 951, 980, 1000, 1035, 1043, 1085, 1120, 1149, 1204, 1218, 1239, 1257, 1276, 1282, 1294, 1307, 1318, 1341, 1357, 1367, 1399, 1428, 1459, 1486, 1702, 1847, 3078, 3097, 3112, 3140, 3149, 3150, 3668, 3841
Zero-point energy: 441.4 kJ/mol
Entropy at 298.15 K (vibrations below 60 cm^-1 counted as 60): 518.1 J/(mol K)
Rotational constants (GHz): 0.544, 0.427, 0.266

24
C7H8F3NO5
O 0.199 3.174 2.966
C -0.317 -0.536 -2.669
C 0.221 -1.080 -0.281
O -0.172 0.589 -3.373
O -0.415 -1.297 0.994
H 0.577 4.042 3.124
C -0.712 -0.317 -1.207
C 1.333 -0.073 -0.067
H -1.748 -0.626 -1.087
F -1.566 -2.530 2.336
H -0.439 1.128 1.925
F -1.890 -2.776 0.218
H 0.547 -2.023 -0.709
H 2.015 -0.120 -0.916
F -0.077 -3.491 1.112
H 1.190 2.058 -0.533
H -0.341 1.321 -2.758
C 0.198 1.744 1.297
O -0.592 1.057 -0.852
O -0.161 -1.629 -3.135
H 1.891 -0.262 0.845
C -0.977 -2.506 1.157
N 0.635 2.878 1.676
C 0.601 1.273 -0.061

**O=C(O)[C@@H]1O[C@@H](/C=N\O)C[C@@H]1OC(F)(F)F, C7H8F3NO5**

Vibrational wavenumbers, cm⁻¹: 31, 33, 46, 63, 74, 111, 130, 147, 201, 230, 252, 326, 340, 393, 427, 443, 484, 506, 575, 580, 615, 622, 639, 672, 695, 720, 764, 812, 860, 876, 911, 918, 934, 971, 984, 1003, 1064, 1106, 1135, 1159, 1196, 1211, 1242, 1262, 1276, 1298, 1305, 1319, 1332, 1343, 1352, 1367, 1401, 1409, 1415, 1489, 1712, 1856, 3064, 3067, 3077, 3137, 3170, 3199, 3695, 3843
Zero-point energy: 441.9 kJ/mol
Entropy at 298.15 K (vibrations below 60 cm^-1 counted as 60): 515.8 J/(mol K)
Rotational constants (GHz): 0.669, 0.400, 0.284

24
C7H8F3NO5
H 1.307 -1.955 -1.622
C -2.114 0.274 -1.765
H -0.671 -2.214 0.764
H -1.873 0.250 0.877
F 3.175 1.533 1.196
C -0.824 0.180 -1.017
F 1.285 2.024 2.113
C 1.371 -2.342 0.197
C 0.199 -0.271 1.060
O -1.883 2.461 -1.763
O 1.861 -2.835 1.171
H -0.066 0.788 -1.513
O -0.397 -1.196 -1.021
H -0.786 1.629 0.621
C -0.916 0.565 0.459
C 2.064 1.020 1.683
H -2.370 3.200 -2.135
O 1.907 -2.421 -1.021
H -2.645 -0.635 -2.012
H 0.137 -0.430 2.133
C 0.063 -1.569 0.277
N -2.661 1.359 -2.149
F 2.362 0.286 2.753
O 1.473 0.302 0.714